Tautomers, calculated (gas phase, 298.15 K, machine-learned potential, ±0.03 eV)

tautomer A: tautomer B | ΔH (A to B) (eV) | ΔG (A to B) (eV)
CC(=O)NC(NC(=O)c1ccccc1)C1CC1: CC(O)=NC(NC(=O)c1ccccc1)C1CC1 | 0.353 | 0.411
CC(=O)NC(NC(=O)c1ccccc1)C1CC1: CC(=O)NC(N=C(O)c1ccccc1)C1CC1 | 0.353 | 0.387
CC(=O)NC(NC(=O)c1ccccc1)C1CC1: CC(O)=NC(N=C(O)c1ccccc1)C1CC1 | 1.048 | 1.089
CC(=O)NC(NC(=O)c1ccccc1)C1CC1: C=C(O)NC(NC(=O)c1ccccc1)C1CC1 | 1.065 | 1.094
CC(=O)NC(NC(=O)c1ccccc1)OC(C)=O: C=C(O)NC(N=C(O)c1ccccc1)OC(=C)O | 2.749 | 2.839
CC(=O)NC(NC(=O)c1ccccc1)OC(C)=O: C=C(O)NC(NC(=O)c1ccccc1)OC(=C)O | 2.144 | 2.209
CC(=O)NC(NC(=O)c1ccccc1)OC(C)=O: CC(=O)NC(N=C(O)c1ccccc1)OC(C)=O | 0.405 | 0.424
CC(=O)NC(NC(=O)c1ccccc1)OC(C)=O: C=C(O)OC(N=C(O)c1ccccc1)NC(C)=O | 1.475 | 1.548
CC(=O)NC(NC(C)=O)NC(=O)c1ccccc1: C=C(O)NC(N=C(O)c1ccccc1)NC(C)=O | 1.418 | 1.492
CC(=O)NC(NC(C)=O)NC(=O)c1ccccc1: C=C(O)NC(NC(C)=O)NC(=O)c1ccccc1 | 1.054 | 1.123
CC(=O)NC(NC(C)=O)NC(=O)c1ccccc1: C=C(O)NC(N=C(C)O)N=C(O)c1ccccc1 | 1.880 | 1.982
CC(=O)NC(NC(C)=O)NC(=O)c1ccccc1: C=C(O)NC(N=C(O)c1ccccc1)NC(=C)O | 2.643 | 2.734
CC(=O)OC(Br)NC(=O)c1ccccc1: C=C(O)OC(Br)N=C(O)c1ccccc1 | 1.524 | 1.567
CC(=O)OC(Br)NC(=O)c1ccccc1: CC(=O)OC(Br)N=C(O)c1ccccc1 | 0.486 | 0.504
CC(=O)OC(Br)NC(=O)c1ccccc1: C=C(O)OC(Br)NC(=O)c1ccccc1 | 1.029 | 1.068
CC(=O)OC(Cl)NC(=O)c1ccccc1: C=C(O)OC(Cl)N=C(O)c1ccccc1 | 1.554 | 1.599
CC(=O)OC(Cl)NC(=O)c1ccccc1: C=C(O)OC(Cl)NC(=O)c1ccccc1 | 1.031 | 1.068
CC(=O)OC(Cl)NC(=O)c1ccccc1: CC(=O)OC(Cl)N=C(O)c1ccccc1 | 0.461 | 0.485
CC(=O)OC(NC(=O)c1ccccc1)C(C)(C)C: CC(=O)OC(N=C(O)c1ccccc1)C(C)(C)C | 0.335 | 0.359
CC(=O)OC(NC(=O)c1ccccc1)C(C)(C)C: C=C(O)OC(NC(=O)c1ccccc1)C(C)(C)C | 1.060 | 1.081
CC(=O)OC(NC(=O)c1ccccc1)C(C)(C)C: C=C(O)OC(N=C(O)c1ccccc1)C(C)(C)C | 1.565 | 1.612
CC(=O)OC(NC(=O)c1ccccc1)C(C)C: C=C(O)OC(NC(=O)c1ccccc1)C(C)C | 1.101 | 1.122
CC(=O)OC(NC(=O)c1ccccc1)C(C)C: C=C(O)OC(N=C(O)c1ccccc1)C(C)C | 1.629 | 1.672
CC(=O)OC(NC(=O)c1ccccc1)C(C)C: CC(=O)OC(N=C(O)c1ccccc1)C(C)C | 0.383 | 0.411
CC(=O)OC(NC(=O)c1ccccc1)C(F)(F)F: C=C(O)OC(N=C(O)c1ccccc1)C(F)(F)F | 1.590 | 1.644
CC(=O)OC(NC(=O)c1ccccc1)C(F)(F)F: C=C(O)OC(NC(=O)c1ccccc1)C(F)(F)F | 1.067 | 1.105
CC(=O)OC(NC(=O)c1ccccc1)C(F)(F)F: CC(=O)OC(N=C(O)c1ccccc1)C(F)(F)F | 0.354 | 0.393